Distorted molecules, calculated positions (Å) and forces (eV/Å, ±0.009). Atoms in the order of the SMILES, hydrogens last

C(=C/[C@@H]1C[C@@H]1c1cccs1)/c1ccncc1:

Energy above the relaxed shape: 1.269 eV

C1: at (-0.797, 0.930, -1.143); force (2.028, -1.628, -2.666)
C2: at (0.257, 0.184, -0.685); force (-5.030, 3.619, 4.430)
C3: at (0.407, 0.014, 0.765); force (2.010, -1.406, 0.059)
C4: at (1.787, 0.103, 1.363); force (0.164, 0.302, 0.880)
C5: at (1.204, -1.271, 1.328); force (-0.502, 0.955, -0.986)
C6: at (1.741, -2.243, 0.349); force (-1.928, 0.186, 0.032)
C7: at (2.952, -2.311, -0.251); force (0.672, 2.004, 2.176)
C8: at (3.083, -3.383, -1.074); force (1.917, -1.367, -1.925)
C9: at (1.948, -4.095, -1.213); force (0.170, -2.151, -2.224)
S10: at (0.684, -3.448, -0.382); force (-0.809, 1.023, 1.777)
C11: at (-1.767, 1.744, -0.468); force (-0.530, 1.764, 0.496)
C12: at (-1.448, 2.578, 0.652); force (-1.263, -2.297, -2.114)
C13: at (-2.513, 3.262, 1.196); force (1.105, 1.741, 1.406)
N14: at (-3.753, 3.384, 0.779); force (-0.570, -1.844, -1.495)
C15: at (-4.016, 2.583, -0.319); force (-1.123, 2.191, 0.419)
C16: at (-3.087, 1.899, -1.025); force (1.795, -2.606, -0.038)
H17: at (-0.851, 0.849, -2.267); force (-0.445, 0.426, 1.177)
H18: at (0.839, -0.333, -1.260); force (3.193, -2.706, -3.564)
H19: at (-0.390, 0.343, 1.360); force (-0.895, 0.238, 0.735)
H20: at (1.946, 0.570, 2.341); force (-0.318, -0.146, -0.368)
H21: at (2.574, 0.342, 0.678); force (0.303, -0.081, -0.307)
H22: at (0.806, -1.658, 2.258); force (0.034, 0.020, -0.136)
H23: at (3.748, -1.623, 0.035); force (-0.137, -0.270, -0.199)
H24: at (4.024, -3.608, -1.572); force (-0.333, -0.144, 0.013)
H25: at (1.779, -4.962, -1.882); force (0.237, 0.732, 0.650)
H26: at (-0.463, 2.571, 1.068); force (0.267, 0.197, 0.255)
H27: at (-2.240, 3.879, 2.041); force (-0.287, 0.168, 0.303)
H28: at (-5.015, 2.664, -0.743); force (0.038, -0.042, 0.388)
H29: at (-3.370, 1.207, -1.868); force (0.241, 1.120, 0.825)

COCNC(=O)[C@@H](N)SC:

Energy above the relaxed shape: 1.206 eV

C1: at (2.273, -1.953, 1.386); force (-1.783, -0.938, -1.500)
O2: at (1.181, -1.755, 2.287); force (2.381, -0.680, 1.520)
C3: at (-0.013, -1.421, 1.717); force (-0.464, 1.975, 3.516)
N4: at (0.014, -0.101, 1.200); force (-0.360, 2.233, -1.740)
C5: at (0.055, 0.241, -0.171); force (0.341, -4.933, 3.126)
O6: at (0.101, -0.766, -0.889); force (-0.047, 2.177, -1.222)
C7: at (0.029, 1.670, -0.506); force (-1.584, -2.005, -5.218)
N8: at (0.675, 1.789, -1.849); force (0.187, 2.229, 3.400)
S9: at (-1.717, 2.208, -0.419); force (-0.227, 0.727, 0.364)
C10: at (-2.519, 1.029, -1.489); force (2.391, -1.258, -0.861)
H11: at (2.509, -1.026, 0.881); force (0.117, 0.216, -0.233)
H12: at (3.161, -2.351, 1.844); force (-0.070, 0.002, 0.765)
H13: at (1.918, -2.716, 0.623); force (0.613, 0.892, 0.538)
H14: at (-0.747, -1.479, 2.600); force (0.830, 0.117, -1.491)
H15: at (-0.229, -2.080, 0.995); force (-1.238, -2.231, -2.827)
H16: at (-0.051, 0.652, 1.841); force (-0.072, 0.396, 0.599)
H17: at (0.526, 2.245, 0.135); force (1.862, 2.233, 2.878)
H18: at (0.541, 0.992, -2.358); force (-0.625, -2.214, -1.701)
H19: at (0.363, 2.637, -2.271); force (-0.140, 0.190, -0.593)
H20: at (-2.008, 1.015, -2.483); force (-0.412, 0.023, 0.747)
H21: at (-2.447, 0.025, -1.067); force (-0.024, 0.077, -0.055)
H22: at (-3.523, 1.250, -1.644); force (-1.673, 0.775, -0.016)

O=C1C=CC[C@@H](c2cccs2)C1:

Energy above the relaxed shape: 6.231 eV

O1: at (0.022, 2.856, 2.536); force (-3.904, 3.627, 0.080)
C2: at (0.083, 1.863, 1.898); force (6.536, -4.317, 1.240)
C3: at (1.416, 1.255, 2.343); force (2.905, -6.796, -0.821)
C4: at (1.993, -0.127, 1.986); force (-13.087, 11.426, -4.145)
C5: at (1.336, -0.754, 0.867); force (-7.619, 3.132, 2.586)
C6: at (0.284, 0.332, -0.109); force (2.211, -1.399, 2.200)
C7: at (-0.490, -0.364, -1.157); force (-1.164, -1.230, 2.394)
C8: at (-0.489, -0.243, -2.500); force (4.406, 4.504, 2.037)
C9: at (-1.377, -0.960, -3.155); force (-3.778, -5.071, 1.758)
C10: at (-2.122, -1.904, -2.304); force (7.351, 7.865, 1.888)
S11: at (-1.757, -1.514, -0.607); force (0.756, 0.035, -2.406)
C12: at (-0.564, 0.961, 0.913); force (-5.773, 2.937, 1.105)
H13: at (1.879, 1.670, 3.219); force (0.020, 0.654, 0.045)
H14: at (2.731, -0.476, 2.321); force (10.634, -4.730, 5.291)
H15: at (0.506, -1.410, 1.211); force (0.927, -0.352, -0.383)
H16: at (1.870, -1.065, 0.160); force (4.581, -3.478, -5.315)
H17: at (0.965, 1.095, -0.455); force (0.240, 0.062, -0.686)
H18: at (0.253, 0.579, -2.791); force (-1.264, -1.481, -0.572)
H19: at (-1.436, -1.048, -4.165); force (-0.374, -0.055, -2.730)
H20: at (-2.805, -2.448, -2.640); force (-5.705, -4.760, -2.225)
H21: at (-1.328, 0.312, 1.473); force (1.579, 0.231, -0.508)
H22: at (-1.345, 1.695, 0.537); force (0.523, -0.806, -0.831)

N#Cc1ccc(COC(=N)CCCl)cc1:

Energy above the relaxed shape: 0.426 eV

N1: at (-5.352, -0.750, -1.362); force (3.352, -0.439, 1.377)
C2: at (-4.241, -0.880, -0.942); force (-3.469, 0.472, -1.840)
C3: at (-2.886, -1.003, -0.497); force (-1.564, 0.481, 1.107)
C4: at (-1.895, -1.413, -1.341); force (0.228, -0.220, -1.185)
C5: at (-0.604, -1.547, -0.870); force (-1.281, 0.024, -0.373)
C6: at (-0.351, -1.278, 0.436); force (1.600, 0.301, 2.229)
C7: at (1.107, -1.378, 0.937); force (-0.455, -0.115, -0.085)
O8: at (1.896, -0.319, 0.350); force (0.442, -1.593, -0.948)
C9: at (1.836, 0.897, 0.862); force (-1.262, 0.022, 0.921)
N10: at (1.139, 1.101, 1.909); force (0.395, 0.199, -0.129)
C11: at (2.588, 1.851, 0.007); force (-0.931, 1.469, 0.549)
C12: at (2.130, 1.856, -1.417); force (-1.481, 0.154, -0.160)
Cl13: at (0.329, 2.297, -1.499); force (1.033, -0.323, 0.008)
C14: at (-1.350, -0.850, 1.329); force (-0.512, 0.061, -1.282)
C15: at (-2.659, -0.694, 0.847); force (1.056, -0.122, 0.935)
H16: at (-2.153, -1.594, -2.379); force (0.159, -0.090, 0.149)
H17: at (0.146, -1.867, -1.526); force (1.065, -0.342, -0.731)
H18: at (1.576, -2.342, 0.611); force (-0.318, 1.018, 0.182)
H19: at (1.167, -1.274, 2.026); force (-0.128, -0.160, -0.266)
H20: at (1.190, 2.075, 2.166); force (-0.055, 0.259, 0.085)
H21: at (3.598, 1.558, 0.025); force (1.527, -0.306, -0.026)
H22: at (2.506, 2.872, 0.437); force (0.076, -0.647, -0.246)
H23: at (2.235, 0.900, -1.894); force (-0.142, -0.434, -0.050)
H24: at (2.614, 2.590, -2.023); force (0.338, 0.518, -0.148)
H25: at (-1.072, -0.566, 2.318); force (0.034, 0.027, 0.483)
H26: at (-3.451, -0.345, 1.521); force (0.296, -0.216, -0.556)

ClCc1cnc[nH]1:

Energy above the relaxed shape: 4.488 eV

Cl1: at (0.953, 0.468, 2.779); force (-1.590, 0.042, -1.629)
C2: at (-0.546, 0.576, 1.395); force (-2.950, 2.726, 6.136)
C3: at (-0.229, -0.073, 0.212); force (0.863, 0.387, -0.408)
C4: at (-0.793, -1.026, -0.492); force (1.258, -0.119, -3.488)
N5: at (-0.050, -1.015, -1.761); force (-17.438, -14.893, -1.286)
C6: at (0.876, -0.415, -1.738); force (14.458, 11.833, 0.994)
N7: at (0.718, 0.376, -0.586); force (9.758, 5.654, 0.033)
H8: at (-0.734, 1.777, 1.390); force (0.720, -3.120, -0.307)
H9: at (-1.515, 0.096, 2.014); force (2.867, 1.159, -1.795)
H10: at (-1.673, -1.484, -0.262); force (-2.006, -1.558, -0.136)
H11: at (1.795, -0.257, -2.529); force (-2.490, -0.268, 2.092)
H12: at (1.643, 0.983, -0.293); force (-3.449, -1.844, -0.205)

CS[C@@H]1CCC=C[C@@H]1N(C)C:

Energy above the relaxed shape: 0.507 eV

C1: at (-3.140, -1.255, 1.111); force (1.380, -1.759, 0.965)
S2: at (-2.137, 0.162, 0.777); force (0.299, 1.009, 0.196)
C3: at (-0.743, -0.611, -0.101); force (-0.057, 0.185, 1.503)
C4: at (0.144, -1.508, 0.834); force (-1.262, -0.208, -3.156)
C5: at (1.173, -2.187, -0.065); force (-1.458, -1.188, 0.418)
C6: at (1.807, -1.251, -0.986); force (-0.028, 1.729, -0.291)
C7: at (1.314, -0.027, -1.287); force (1.914, -0.152, -1.560)
C8: at (0.011, 0.492, -0.870); force (-0.724, -0.064, 1.993)
N9: at (0.042, 1.772, -0.096); force (0.446, 0.270, -0.925)
C10: at (0.393, 2.849, -1.024); force (1.985, -0.126, 0.356)
C11: at (0.941, 1.791, 1.051); force (-0.126, -0.709, -0.099)
H12: at (-3.391, -1.752, 0.203); force (-0.264, -0.443, -0.748)
H13: at (-4.044, -0.957, 1.586); force (-0.631, 0.430, 0.434)
H14: at (-2.622, -2.019, 1.783); force (-0.673, 1.037, -0.756)
H15: at (-1.238, -1.245, -0.799); force (-0.091, -0.700, -0.831)
H16: at (0.612, -0.923, 1.531); force (1.115, 1.422, 1.819)
H17: at (-0.481, -2.234, 1.314); force (-0.289, -0.362, 0.333)
H18: at (0.644, -2.973, -0.653); force (0.320, 0.305, 0.259)
H19: at (1.869, -2.723, 0.563); force (0.524, -0.105, 0.000)
H20: at (2.737, -1.548, -1.410); force (0.621, -0.114, -0.383)
H21: at (1.874, 0.632, -2.018); force (-0.492, -0.957, 0.966)
H22: at (-0.581, 0.727, -1.733); force (-0.324, 0.109, -0.515)
H23: at (-0.265, 2.859, -1.852); force (-0.811, -0.011, -0.773)
H24: at (1.460, 2.788, -1.457); force (-1.201, -0.106, 0.618)
H25: at (0.350, 3.808, -0.523); force (-0.168, 0.135, 0.195)
H26: at (0.977, 2.776, 1.488); force (-0.050, 0.405, -0.073)
H27: at (0.556, 1.129, 1.816); force (-0.099, -0.127, 0.140)
H28: at (1.957, 1.464, 0.811); force (0.144, 0.094, -0.083)